Vibrations, computed (gas phase, harmonic)

C#CC/C(C)=C/[Si](C)(C)C, C9H16Si

Frequencies (harmonic, cm-1): 38, 66, 89, 92, 136, 136, 156, 164, 178, 200, 205, 213, 253, 286, 321, 328, 411, 448, 551, 632, 642, 653, 677, 696, 699, 714, 762, 789, 815, 859, 864, 865, 905, 958, 960, 1030, 1063, 1165, 1245, 1287, 1288, 1292, 1298, 1377, 1420, 1456, 1460, 1461, 1466, 1469, 1470, 1478, 1491, 1494, 1678, 2178, 3020, 3026, 3027, 3027, 3028, 3051, 3082, 3107, 3108, 3109, 3110, 3111, 3115, 3115, 3147, 3464
Zero-point energy: 5.950 eV
Entropy at 298.15 K (vibrations below 60 cm^-1 counted as 60): 500.5 J/(mol K)
Rotational constants (GHz): 1.588, 0.635, 0.533

C=C[C@@H](OC(=O)CCO)c1ccc(C#N)cc1, C13H13NO3

Frequencies (harmonic, cm-1): 19, 30, 43, 62, 77, 86, 129, 134, 157, 189, 228, 236, 276, 303, 339, 370, 407, 455, 482, 505, 516, 549, 561, 579, 616, 643, 658, 697, 751, 773, 856, 857, 864, 891, 898, 955, 970, 977, 985, 993, 1018, 1031, 1042, 1080, 1107, 1128, 1134, 1198, 1201, 1219, 1227, 1231, 1276, 1285, 1321, 1327, 1355, 1376, 1402, 1411, 1436, 1446, 1455, 1457, 1514, 1546, 1616, 1660, 1697, 1775, 2281, 3030, 3057, 3077, 3105, 3114, 3161, 3173, 3191, 3197, 3211, 3214, 3259, 3808
Zero-point energy: 6.445 eV
Entropy at 298.15 K (vibrations below 60 cm^-1 counted as 60): 545.1 J/(mol K)
Rotational constants (GHz): 0.687, 0.256, 0.208

CN[C@@H](C[C@@H](Cc1ccco1)C(F)F)[C@@H]1CCN[C@](C=O)(OC)C1, C17H26F2N2O3

Frequencies (harmonic, cm-1): 17, 26, 34, 50, 57, 72, 79, 90, 91, 101, 120, 134, 136, 154, 186, 197, 199, 210, 241, 258, 272, 285, 309, 323, 348, 351, 362, 393, 409, 446, 472, 476, 514, 537, 570, 607, 618, 630, 644, 664, 724, 738, 743, 763, 780, 809, 817, 819, 830, 874, 883, 897, 902, 915, 938, 946, 954, 972, 983, 1008, 1025, 1028, 1064, 1070, 1077, 1102, 1105, 1120, 1125, 1139, 1147, 1150, 1155, 1169, 1180, 1180, 1186, 1191, 1200, 1224, 1238, 1244, 1250, 1259, 1282, 1283, 1300, 1323, 1326, 1340, 1351, 1357, 1372, 1383, 1388, 1394, 1401, 1405, 1418, 1420, 1431, 1435, 1464, 1467, 1485, 1488, 1492, 1497, 1502, 1506, 1514, 1519, 1525, 1527, 1532, 1555, 1647, 1778, 2902, 2951, 2973, 2998, 3006, 3041, 3045, 3046, 3049, 3058, 3082, 3088, 3094, 3097, 3101, 3110, 3112, 3117, 3129, 3139, 3148, 3255, 3268, 3295, 3513, 3514
Zero-point energy: 11.583 eV
Entropy at 298.15 K (vibrations below 60 cm^-1 counted as 60): 691.4 J/(mol K)
Rotational constants (GHz): 0.298, 0.192, 0.141

CN[C@@H](C[C@@H](Cc1ccco1)C(F)F)[C@H]1CCN[C@](C=O)(OC)C1, C17H26F2N2O3

Frequencies (harmonic, cm-1): 11, 23, 29, 38, 42, 61, 62, 69, 88, 93, 113, 126, 128, 153, 171, 180, 205, 212, 231, 248, 267, 277, 280, 296, 319, 329, 337, 387, 406, 451, 470, 497, 529, 548, 552, 585, 611, 620, 631, 671, 676, 689, 745, 758, 786, 788, 815, 825, 841, 868, 876, 880, 900, 919, 927, 946, 960, 984, 997, 1018, 1026, 1051, 1064, 1077, 1092, 1095, 1112, 1121, 1130, 1133, 1137, 1156, 1162, 1174, 1175, 1181, 1184, 1189, 1200, 1209, 1231, 1246, 1254, 1266, 1281, 1290, 1307, 1309, 1326, 1330, 1340, 1353, 1375, 1384, 1386, 1392, 1405, 1407, 1415, 1418, 1425, 1438, 1462, 1469, 1476, 1480, 1487, 1489, 1492, 1496, 1498, 1498, 1503, 1518, 1528, 1552, 1645, 1784, 2943, 2979, 3004, 3009, 3017, 3024, 3028, 3032, 3036, 3057, 3064, 3070, 3080, 3083, 3093, 3099, 3100, 3101, 3110, 3118, 3151, 3255, 3266, 3293, 3547, 3559
Zero-point energy: 11.548 eV
Entropy at 298.15 K (vibrations below 60 cm^-1 counted as 60): 707.4 J/(mol K)
Rotational constants (GHz): 0.354, 0.116, 0.104